Bond lengths and angles, calculated (isolated molecules, atoms numbered as in the SMILES, hydrogens last):

**N#CC[C@H](O)CC(=O)Cc1ccc(F)cc1**

bond: length (Å)
- N1#C2: 1.157
- C2-C3: 1.461
- C3-C4: 1.539
- C4-O5: 1.407
- C4-C6: 1.527
- C6-C7: 1.513
- C7=O8: 1.218
- C7-C9: 1.510
- C9-C10: 1.512
- C10:C11: 1.392
- C11:C12: 1.390
- C12:C13: 1.381
- C13-F14: 1.340
- C13:C15: 1.384
- C15:C16: 1.389
- C16:C10: 1.396

angle: value (degrees)
- N1-C2-C3: 177.3
- C2-C3-C4: 111.8
- C3-C4-O5: 109.8
- C3-C4-C6: 112.1
- O5-C4-C6: 112.3
- C4-C6-C7: 113.6
- C6-C7-O8: 121.6
- C6-C7-C9: 117.1
- O8-C7-C9: 121.2
- C7-C9-C10: 107.8
- C9-C10-C11: 121.3
- C9-C10-C16: 119.6
- C11-C10-C16: 119.0
- C10-C11-C12: 121.0

**N#CCCC(=O)C[C@H](O)CF**

bond: length (Å)
- N1#C2: 1.156
- C2-C3: 1.462
- C3-C4: 1.524
- C4-C5: 1.510
- C5=O6: 1.215
- C5-C7: 1.508
- C7-C8: 1.519
- C8-O9: 1.413
- C8-C10: 1.512
- C10-F11: 1.387

angle: value (degrees)
- N1-C2-C3: 178.4
- C2-C3-C4: 111.0
- C3-C4-C5: 111.9
- C4-C5-O6: 121.2
- C4-C5-C7: 116.7
- O6-C5-C7: 122.1
- C5-C7-C8: 112.6
- C7-C8-O9: 111.7
- C7-C8-C10: 111.4
- O9-C8-C10: 105.3
- C8-C10-F11: 109.3

**N#CCCC(=O)CC(O)O**

bond: length (Å)
- N1#C2: 1.156
- C2-C3: 1.462
- C3-C4: 1.523
- C4-C5: 1.504
- C5=O6: 1.216
- C5-C7: 1.511
- C7-C8: 1.525
- C8-O9: 1.414
- C8-O10: 1.390

angle: value (degrees)
- N1-C2-C3: 178.6
- C2-C3-C4: 111.2
- C3-C4-C5: 112.0
- C4-C5-O6: 121.9
- C4-C5-C7: 117.5
- O6-C5-C7: 120.6
- C5-C7-C8: 108.5
- C7-C8-O9: 105.2
- C7-C8-O10: 113.0
- O9-C8-O10: 111.9